## Electron affinities of radicals, calculated (gas phase, 298.15 K, ±0.6 kcal/mol)

| radical | anion | electron affinity (kcal/mol) |
| --- | --- | --- |
| [N-]=[N+]=NC(=O)[C]1CC(C(=O)O)CO1 | [N-]=[N+]=NC(=O)[C-]1CC(C(=O)O)CO1 | 40.6 |
| CC(C)(C)COC(=O)[C](O)C(N)=O | CC(C)(C)COC(=O)[C-](O)C(N)=O | 46.8 |
| [N-]=[N+]=NC(=O)C1C[C](C(=O)O)CO1 | [N-]=[N+]=NC(=O)C1C[C-](C(=O)O)CO1 | 49.0 |
| CC(C)(C)COC(=O)C([O])C(N)=O | CC(C)(C)COC(=O)C([O-])C(N)=O | 69.7 |
| CC(C)(C)COC(=O)C(O)C([NH])=O | CC(C)(C)COC(=O)C(O)C([NH-])=O | 84.6 |
| [N-]=[N+]=NC(=O)C1CC(C([O])=O)CO1 | [N-]=[N+]=NC(=O)C1CC(C(=O)[O-])CO1 | 90.0 |